Computed enthalpies of isomers (isolated molecules, 298.15 K)

C13H11F3N2O2S (±0.013 eV)

isomer                                              relative enthalpy (eV)
N#C[C@@H]1C[C@H](C(=O)Nc2ccccc2)S[C@H]1OC(F)(F)F    0.000
N#C[C@@H]1C[C@@H](C(=O)Nc2ccccc2)S[C@H]1OC(F)(F)F   0.001
N#C[C@@H]1C[C@H](C(=O)Nc2ccccc2)S[C@@H]1OC(F)(F)F   0.005
N#C[C@@H]1C[C@@H](C(=O)Nc2ccccc2)S[C@@H]1OC(F)(F)F  0.005

C6H9F3O3 (±0.02 eV)

isomer                       relative enthalpy (eV)
CC(=O)CC(O)(O)CC(F)(F)F      0.000
C=CCCC(O)(O)OC(F)(F)F        0.553
CO[C@@](O)(CC(C)=O)C(F)(F)F  0.651
COC[C@@H](OC(C)=O)C(F)(F)F   0.686
OC(O)(CC1CC1)OC(F)(F)F       0.834

C10H9FO3 (±0.01 eV)

isomer                  relative enthalpy (eV)
O=C(/C=C/Oc1ccccc1)OCF  0.000
O=C(/C=C\Oc1ccccc1)OCF  0.138

C12H18Si (±0.01 eV)

isomer                                relative enthalpy (eV)
CC#C[C@H]1C=C[C@@H]([Si](C)(C)C)C=C1  0.000
CC#C[C@H]1C=C[C@H]([Si](C)(C)C)C=C1   0.015

C10H11FO2Si (±0.01 eV)

isomer                           relative enthalpy (eV)
O=C(/C=C(\O)c1ccc(F)cc1)C[SiH3]  0.000
O=C(/C=C(/O)c1ccc(F)cc1)C[SiH3]  0.601

C5H8O3 (±0.008 eV)

isomer          relative enthalpy (eV)
CC(=O)/C=C/COO  0.000
CC(=O)/C=C\COO  0.007

C15H13FO (±0.03 eV)

isomer                             relative enthalpy (eV)
O=C(CCc1ccccc1)c1cccc(F)c1         0.000
O=C[C@@H](Cc1ccccc1)c1ccc(F)cc1    0.248
OC/C=C/c1cccc(-c2ccc(F)cc2)c1      0.574
O[C@@H](/C=C/c1ccc(F)cc1)c1ccccc1  0.637
Fc1ccc(C2=CCC[C@@H]2c2ccco2)cc1    0.968

C10H18O2S (±0.01 eV)

isomer                             relative enthalpy (eV)
CS(=O)(=O)[C@@H]1CCCC[C@H]1C1CC1   0.000
CS(=O)(=O)[C@@H]1CCCC[C@@H]1C1CC1  0.003